Bond lengths and angles (computed, isolated molecules, atoms numbered as in the SMILES, hydrogens last):

**CC(=O)N(C)[C@]1(C#N)CC[C@H]2CCN[C@@]21/C=N\O**

{"bond": "C1-C2", "length_angstrom": 1.512}
{"bond": "C2=O3", "length_angstrom": 1.221}
{"bond": "C2-N4", "length_angstrom": 1.368}
{"bond": "N4-C5", "length_angstrom": 1.463}
{"bond": "N4-C6", "length_angstrom": 1.466}
{"bond": "C6-C7", "length_angstrom": 1.476}
{"bond": "C7#N8", "length_angstrom": 1.157}
{"bond": "C6-C9", "length_angstrom": 1.568}
{"bond": "C9-C10", "length_angstrom": 1.552}
{"bond": "C10-C11", "length_angstrom": 1.519}
{"bond": "C11-C12", "length_angstrom": 1.515}
{"bond": "C12-C13", "length_angstrom": 1.546}
{"bond": "C13-N14", "length_angstrom": 1.494}
{"bond": "N14-C15", "length_angstrom": 1.451}
{"bond": "C15-C16", "length_angstrom": 1.519}
{"bond": "C16=N17", "length_angstrom": 1.277}
{"bond": "N17-O18", "length_angstrom": 1.405}
{"bond": "C15-C6", "length_angstrom": 1.568}
{"bond": "C15-C11", "length_angstrom": 1.527}

{"angle": "C1-C2-O3", "value_degrees": 120.3}
{"angle": "C1-C2-N4", "value_degrees": 115.9}
{"angle": "O3-C2-N4", "value_degrees": 123.8}
{"angle": "C2-N4-C5", "value_degrees": 120.6}
{"angle": "C2-N4-C6", "value_degrees": 124.6}
{"angle": "C5-N4-C6", "value_degrees": 114.8}
{"angle": "N4-C6-C7", "value_degrees": 106.3}
{"angle": "N4-C6-C9", "value_degrees": 117.4}
{"angle": "N4-C6-C15", "value_degrees": 111.4}
{"angle": "C7-C6-C9", "value_degrees": 106.8}
{"angle": "C7-C6-C15", "value_degrees": 114.9}
{"angle": "C9-C6-C15", "value_degrees": 100.2}
{"angle": "C6-C7-N8", "value_degrees": 177.0}
{"angle": "C6-C9-C10", "value_degrees": 107.6}

**CC(=O)N(C)C1([C@H](C)[C@@H]2CCCc3sncc32)CCC1**

{"bond": "C1-C2", "length_angstrom": 1.512}
{"bond": "C2=O3", "length_angstrom": 1.224}
{"bond": "C2-N4", "length_angstrom": 1.361}
{"bond": "N4-C5", "length_angstrom": 1.453}
{"bond": "N4-C6", "length_angstrom": 1.468}
{"bond": "C6-C7", "length_angstrom": 1.551}
{"bond": "C7-C8", "length_angstrom": 1.526}
{"bond": "C7-C9", "length_angstrom": 1.552}
{"bond": "C9-C10", "length_angstrom": 1.538}
{"bond": "C10-C11", "length_angstrom": 1.522}
{"bond": "C11-C12", "length_angstrom": 1.526}
{"bond": "C12-C13", "length_angstrom": 1.497}
{"bond": "C13:S14", "length_angstrom": 1.704}
{"bond": "S14:N15", "length_angstrom": 1.647}
{"bond": "N15:C16", "length_angstrom": 1.318}
{"bond": "C16:C17", "length_angstrom": 1.423}
{"bond": "C6-C18", "length_angstrom": 1.559}
{"bond": "C18-C19", "length_angstrom": 1.542}
{"bond": "C19-C20", "length_angstrom": 1.541}
{"bond": "C20-C6", "length_angstrom": 1.555}
{"bond": "C17-C9", "length_angstrom": 1.511}
{"bond": "C17:C13", "length_angstrom": 1.376}

{"angle": "C1-C2-O3", "value_degrees": 120.9}
{"angle": "C1-C2-N4", "value_degrees": 117.2}
{"angle": "O3-C2-N4", "value_degrees": 121.9}
{"angle": "C2-N4-C5", "value_degrees": 122.0}
{"angle": "C2-N4-C6", "value_degrees": 118.6}
{"angle": "C5-N4-C6", "value_degrees": 119.0}
{"angle": "N4-C6-C7", "value_degrees": 110.8}
{"angle": "N4-C6-C18", "value_degrees": 113.4}
{"angle": "N4-C6-C20", "value_degrees": 113.8}
{"angle": "C7-C6-C18", "value_degrees": 118.1}
{"angle": "C7-C6-C20", "value_degrees": 111.2}
{"angle": "C18-C6-C20", "value_degrees": 87.7}
{"angle": "C6-C7-C8", "value_degrees": 113.3}
{"angle": "C6-C7-C9", "value_degrees": 116.7}

**CC(=O)N(C)C1(OC/C(=N/O)NCc2cncnc2)CC1**

{"bond": "C1-C2", "length_angstrom": 1.509}
{"bond": "C2=O3", "length_angstrom": 1.222}
{"bond": "C2-N4", "length_angstrom": 1.370}
{"bond": "N4-C5", "length_angstrom": 1.460}
{"bond": "N4-C6", "length_angstrom": 1.425}
{"bond": "C6-O7", "length_angstrom": 1.403}
{"bond": "O7-C8", "length_angstrom": 1.421}
{"bond": "C8-C9", "length_angstrom": 1.508}
{"bond": "C9=N10", "length_angstrom": 1.283}
{"bond": "N10-O11", "length_angstrom": 1.416}
{"bond": "C9-N12", "length_angstrom": 1.371}
{"bond": "N12-C13", "length_angstrom": 1.470}
{"bond": "C13-C14", "length_angstrom": 1.500}
{"bond": "C14:C15", "length_angstrom": 1.390}
{"bond": "C15:N16", "length_angstrom": 1.337}
{"bond": "N16:C17", "length_angstrom": 1.331}
{"bond": "C17:N18", "length_angstrom": 1.335}
{"bond": "N18:C19", "length_angstrom": 1.332}
{"bond": "C6-C20", "length_angstrom": 1.495}
{"bond": "C20-C21", "length_angstrom": 1.514}
{"bond": "C21-C6", "length_angstrom": 1.491}
{"bond": "C19:C14", "length_angstrom": 1.392}

{"angle": "C1-C2-O3", "value_degrees": 121.7}
{"angle": "C1-C2-N4", "value_degrees": 117.8}
{"angle": "O3-C2-N4", "value_degrees": 120.5}
{"angle": "C2-N4-C5", "value_degrees": 117.1}
{"angle": "C2-N4-C6", "value_degrees": 121.8}
{"angle": "C5-N4-C6", "value_degrees": 121.0}
{"angle": "N4-C6-O7", "value_degrees": 116.3}
{"angle": "N4-C6-C20", "value_degrees": 118.6}
{"angle": "N4-C6-C21", "value_degrees": 120.2}
{"angle": "O7-C6-C20", "value_degrees": 116.4}
{"angle": "O7-C6-C21", "value_degrees": 113.1}
{"angle": "C20-C6-C21", "value_degrees": 60.9}
{"angle": "C6-O7-C8", "value_degrees": 114.6}
{"angle": "O7-C8-C9", "value_degrees": 113.5}